**Fish cut from silver chloride, Ag23Cl23, calculated**

Root-mean-square spreads of the atoms along three axes (Å): as cut 5.9 × 2.4 × 1.7, relaxed 4.3 × 2.3 × 1.9

Energy released: 24.9 eV, ±2%


**Six-legged bug cut from lithium fluoride, Li25F25**

Root-mean-square spreads of the atoms along three axes (Å): as cut 3.6 × 3.3 × 1.8, relaxed 3.7 × 2.4 × 1.4

Energy released: 38.6 eV, ±2%


**Snake cut from germanium, Ge8H12, heated, 1.5 ps at each temperature**

temperature (K): 300, 700, 1100, 1600, 2200
bonds left from before heating: 100%, 100%, 100%, 100%, 68%
pieces: 1, 1, 1, 1, 2
outcome: bends but holds, bends but holds, bends but holds, bends but holds, loses its order and sheds a piece

Pieces at the end of 2200 K: Ge8H11 and H

Relaxed (Å):
Ge (8.79, 2.82, 0.16); Ge (10.36, 1.98, -1.48); Ge (10.54, 3.67, 1.60); Ge (11.32, 0.30, -0.03); Ge (11.31, 5.35, 0.04); Ge (12.28, 1.95, 1.47); Ge (12.08, 3.72, -1.56); Ge (13.84, 2.84, -0.14); H (7.88, 3.94, -0.32); H (7.95, 1.69, 0.75); H (9.81, 1.53, -2.83); H (10.16, 4.12, 3.00); H (12.41, -0.56, -0.66); H (10.25, -0.59, 0.58); H (12.45, 6.23, 0.54); H (10.15, 6.24, -0.43); H (12.82, 1.47, 2.81); H (12.46, 4.21, -2.95); H (14.74, 3.95, 0.37); H (14.69, 1.73, -0.76)